One bond to hydrogen stretched or pressed, computed positions (Å) and forces (meV/Å, ±9). Atoms in the order of the SMILES, hydrogens last

| molecule | bond | relaxed length (Å) | length (Å) | force on H, away from its neighbour (meV/Å) | energy above the relaxed shape (meV) |
| --- | --- | --- | --- | --- | --- |
| C#CC[C@@H](C=C)OC(=O)CCC(=O)O | C6–H20 | 1.083 | 1.191 | -2794 | 168 |
| CN(/C=C/CC(=O)O)CCCl | C10–H22 | 1.087 | 1.196 | -2684 | 163 |
| CC(=O)NC/N=C/CC(=O)O | C5–H17 | 1.086 | 1.412 | -4524 | 999 |
| c1coc(-c2cnco2)c1 | C1–H11 | 1.074 | 1.182 | -2918 | 174 |
| COCCNC(=O)[C@@H](N)[SiH3] | C8–H19 | 1.093 | 1.421 | -4313 | 963 |
| CC#C[C@@](N)(C#N)CCc1ccccc1 | C9–H23 | 1.091 | 1.201 | -2611 | 159 |
| CO[C@@](O)(CB(O)O)[C@H]1CO1 | C5–H16 | 1.094 | 1.422 | -4406 | 979 |

C#CC[C@@H](C=C)OC(=O)CCC(=O)O:

| atom | x (Å) | y (Å) | z (Å) | Fx (meV/Å) | Fy (meV/Å) | Fz (meV/Å) |
| --- | --- | --- | --- | --- | --- | --- |
| C1 | 1.700 | -3.620 | 1.808 | 10 | -44 | 23 |
| C2 | 1.326 | -2.759 | 1.052 | -7 | 38 | -19 |
| C3 | 0.883 | -1.686 | 0.168 | 2 | -22 | 14 |
| C4 | 1.255 | -0.308 | 0.721 | 11 | -10 | -22 |
| C5 | 2.726 | -0.072 | 0.756 | -70 | -8 | 129 |
| C6 | 3.413 | 0.073 | 1.886 | -1217 | -65 | 2267 |
| O7 | 0.705 | 0.684 | -0.175 | -9 | 22 | -11 |
| C8 | -0.589 | 0.984 | 0.007 | 19 | 19 | -33 |
| O9 | -1.281 | 0.507 | 0.870 | -25 | -15 | 26 |
| C10 | -1.055 | 2.017 | -0.987 | 17 | -6 | 12 |
| C11 | -2.553 | 1.933 | -1.191 | -42 | -1 | 14 |
| C12 | -2.944 | 0.617 | -1.806 | 48 | -3 | 1 |
| O13 | -2.177 | -0.246 | -2.149 | -13 | 13 | 7 |
| O14 | -4.277 | 0.507 | -1.944 | -33 | -16 | -10 |
| H15 | 2.025 | -4.390 | 2.463 | -6 | 18 | -11 |
| H16 | -0.200 | -1.731 | 0.048 | -6 | 4 | -3 |
| H17 | 1.331 | -1.803 | -0.819 | 3 | 0 | -7 |
| H18 | 0.814 | -0.177 | 1.707 | 2 | 0 | 16 |
| H19 | 3.229 | -0.052 | -0.204 | 20 | 4 | 15 |
| H20 | 2.867 | 0.044 | 2.944 | 1278 | 67 | -2484 |
| H21 | 4.484 | 0.209 | 1.880 | -6 | 1 | 93 |
| H22 | -0.782 | 2.997 | -0.593 | -3 | -7 | -3 |
| H23 | -0.514 | 1.874 | -1.919 | 2 | 2 | -6 |
| H24 | -2.911 | 2.729 | -1.844 | 9 | -3 | 8 |
| H25 | -3.085 | 2.028 | -0.245 | 15 | 0 | -25 |
| H26 | -4.441 | -0.360 | -2.336 | 5 | 12 | 6 |

CN(/C=C/CC(=O)O)CCCl:

| atom | x (Å) | y (Å) | z (Å) | Fx (meV/Å) | Fy (meV/Å) | Fz (meV/Å) |
| --- | --- | --- | --- | --- | --- | --- |
| C1 | -0.916 | -0.332 | -1.830 | -8 | 8 | 16 |
| N2 | 0.380 | -0.215 | -1.201 | -9 | -11 | -28 |
| C3 | 0.410 | 0.161 | 0.128 | 42 | -1 | 24 |
| C4 | -0.633 | 0.541 | 0.882 | -39 | 0 | -4 |
| C5 | -0.441 | 1.047 | 2.283 | -10 | 14 | -11 |
| C6 | -0.653 | 2.536 | 2.360 | -2 | 5 | 6 |
| O7 | 0.194 | 3.360 | 2.588 | -2 | -7 | -2 |
| O8 | -1.941 | 2.869 | 2.120 | 3 | -35 | -2 |
| C9 | 1.402 | -1.144 | -1.635 | -93 | -28 | -14 |
| C10 | 1.145 | -2.567 | -1.160 | -2055 | -931 | -978 |
| Cl11 | 2.459 | -3.639 | -1.712 | -46 | 12 | 3 |
| H12 | -0.778 | -0.586 | -2.878 | 1 | -7 | -3 |
| H13 | -1.436 | 0.623 | -1.770 | 11 | -6 | -2 |
| H14 | -1.551 | -1.093 | -1.361 | 10 | 11 | -5 |
| H15 | 1.409 | 0.167 | 0.555 | -23 | 1 | -9 |
| H16 | -1.640 | 0.544 | 0.487 | 22 | 0 | 8 |
| H17 | -1.152 | 0.572 | 2.962 | 4 | -4 | 0 |
| H18 | 0.568 | 0.848 | 2.634 | 13 | -3 | 4 |
| H19 | -1.981 | 3.832 | 2.159 | -2 | 33 | 1 |
| H20 | 1.457 | -1.127 | -2.722 | 6 | -1 | -13 |
| H21 | 2.366 | -0.809 | -1.251 | -4 | -21 | 14 |
| H22 | 0.125 | -3.006 | -1.604 | 2265 | 1010 | 1028 |
| H23 | 1.116 | -2.620 | -0.075 | -83 | -40 | -35 |

CC(=O)NC/N=C/CC(=O)O:

| atom | x (Å) | y (Å) | z (Å) | Fx (meV/Å) | Fy (meV/Å) | Fz (meV/Å) |
| --- | --- | --- | --- | --- | --- | --- |
| C1 | -0.047 | -1.838 | -2.823 | -58 | 11 | 3 |
| C2 | 0.470 | -0.705 | -1.976 | 70 | -11 | 3 |
| O3 | 1.554 | -0.733 | -1.421 | 19 | 6 | 10 |
| N4 | -0.364 | 0.371 | -1.857 | -254 | 289 | 25 |
| C5 | -0.041 | 1.418 | -0.927 | -2181 | 2790 | -574 |
| N6 | -0.306 | 0.989 | 0.442 | -179 | 216 | -274 |
| C7 | 0.705 | 0.748 | 1.174 | 23 | 44 | -14 |
| C8 | 0.589 | 0.256 | 2.582 | 22 | -26 | -21 |
| C9 | -0.785 | 0.024 | 3.204 | -41 | -22 | 46 |
| O10 | -0.872 | -0.363 | 4.338 | 18 | 18 | -38 |
| O11 | -1.856 | 0.262 | 2.452 | 14 | 5 | -29 |
| H12 | 0.795 | -2.336 | -3.292 | 9 | 3 | 0 |
| H13 | -0.553 | -2.555 | -2.177 | 17 | 20 | -11 |
| H14 | -0.749 | -1.499 | -3.583 | 18 | -11 | 20 |
| H15 | -1.306 | 0.293 | -2.193 | 10 | -1 | 9 |
| H16 | 1.010 | 1.680 | -1.058 | -128 | 229 | -50 |
| H17 | -0.851 | 2.539 | -1.211 | 2612 | -3584 | 893 |
| H18 | 1.718 | 0.879 | 0.791 | 28 | 12 | -5 |
| H19 | 1.135 | -0.687 | 2.663 | -8 | 12 | -3 |
| H20 | 1.121 | 0.945 | 3.241 | 3 | 3 | -5 |
| H21 | -1.555 | 0.571 | 1.565 | -17 | -2 | 14 |

c1coc(-c2cnco2)c1:

| atom | x (Å) | y (Å) | z (Å) | Fx (meV/Å) | Fy (meV/Å) | Fz (meV/Å) |
| --- | --- | --- | --- | --- | --- | --- |
| C1 | 0.766 | 1.642 | 1.993 | 1620 | 1450 | 1677 |
| C2 | -0.587 | 1.574 | 2.015 | -35 | 88 | 119 |
| O3 | -1.046 | 0.759 | 1.028 | 20 | 6 | 5 |
| C4 | 0.050 | 0.301 | 0.365 | 23 | -10 | -7 |
| C5 | -0.203 | -0.593 | -0.731 | -13 | 14 | 15 |
| C6 | -1.323 | -1.118 | -1.288 | 25 | 14 | 25 |
| N7 | -0.957 | -1.943 | -2.344 | 28 | -8 | -22 |
| C8 | 0.329 | -1.872 | -2.367 | -3 | 2 | 10 |
| O9 | 0.875 | -1.073 | -1.419 | -23 | -10 | -5 |
| C10 | 1.189 | 0.807 | 0.911 | 44 | 15 | 10 |
| H11 | 1.448 | 2.270 | 2.727 | -1694 | -1549 | -1802 |
| H12 | -1.339 | 2.022 | 2.638 | 18 | -11 | -17 |
| H13 | -2.347 | -0.961 | -1.006 | -12 | 1 | 0 |
| H14 | 1.013 | -2.364 | -3.034 | 2 | 0 | -6 |
| H15 | 2.192 | 0.607 | 0.580 | 0 | -3 | -1 |

COCCNC(=O)[C@@H](N)[SiH3]:

| atom | x (Å) | y (Å) | z (Å) | Fx (meV/Å) | Fy (meV/Å) | Fz (meV/Å) |
| --- | --- | --- | --- | --- | --- | --- |
| C1 | 2.736 | -2.768 | 0.084 | 7 | -2 | -26 |
| O2 | 1.869 | -1.949 | -0.665 | 7 | -3 | -2 |
| C3 | 0.518 | -2.312 | -0.482 | 14 | 34 | 24 |
| C4 | -0.335 | -1.315 | -1.231 | -43 | -10 | -28 |
| N5 | -0.194 | 0.021 | -0.702 | 30 | 32 | -18 |
| C6 | -1.045 | 0.509 | 0.219 | 118 | -94 | 357 |
| O7 | -2.054 | -0.072 | 0.605 | -7 | 46 | -77 |
| C8 | -0.708 | 1.884 | 0.764 | 1137 | -474 | 3290 |
| N9 | 0.384 | 2.532 | 0.022 | 103 | -79 | 272 |
| Si10 | -2.317 | 2.882 | 0.870 | 88 | -14 | 271 |
| H11 | 2.521 | -2.694 | 1.153 | -2 | 3 | 25 |
| H12 | 2.649 | -3.817 | -0.218 | -7 | -1 | -3 |
| H13 | 3.750 | -2.427 | -0.104 | -2 | 2 | 2 |
| H14 | 0.340 | -3.323 | -0.865 | -8 | -15 | -4 |
| H15 | 0.260 | -2.295 | 0.583 | -1 | -5 | -7 |
| H16 | -1.383 | -1.594 | -1.145 | 14 | 6 | 1 |
| H17 | -0.052 | -1.313 | -2.283 | 5 | 3 | 12 |
| H18 | 0.661 | 0.538 | -0.838 | -5 | -8 | 12 |
| H19 | -0.258 | 1.656 | 2.092 | -1366 | 652 | -4039 |
| H20 | 0.853 | 3.210 | 0.606 | -29 | -23 | -21 |
| H21 | 0.027 | 3.040 | -0.780 | -74 | -26 | 17 |
| H22 | -1.922 | 4.262 | 1.234 | -8 | -8 | -15 |
| H23 | -2.922 | 2.917 | -0.477 | 31 | -24 | -20 |
| H24 | -3.275 | 2.376 | 1.864 | -3 | 5 | -21 |

CC#C[C@@](N)(C#N)CCc1ccccc1:

| atom | x (Å) | y (Å) | z (Å) | Fx (meV/Å) | Fy (meV/Å) | Fz (meV/Å) |
| --- | --- | --- | --- | --- | --- | --- |
| C1 | -2.605 | -2.202 | -3.175 | -32 | -6 | 35 |
| C2 | -1.392 | -1.497 | -2.775 | 9 | 6 | 0 |
| C3 | -0.389 | -0.914 | -2.449 | 5 | 7 | 3 |
| C4 | 0.830 | -0.204 | -2.044 | -8 | -11 | -26 |
| N5 | 1.998 | -0.950 | -2.512 | 23 | 18 | 38 |
| C6 | 0.793 | 1.170 | -2.618 | 3 | -44 | 12 |
| N7 | 0.828 | 2.244 | -3.048 | 4 | 35 | -25 |
| C8 | 0.919 | -0.087 | -0.513 | -1 | 130 | -15 |
| C9 | -0.241 | 0.670 | 0.125 | -78 | 2128 | -888 |
| C10 | -0.066 | 0.765 | 1.616 | 24 | 134 | -40 |
| C11 | 0.548 | 1.878 | 2.189 | -5 | -15 | 25 |
| C12 | 0.752 | 1.949 | 3.563 | 9 | -14 | -10 |
| C13 | 0.345 | 0.902 | 4.383 | -12 | -19 | -20 |
| C14 | -0.268 | -0.214 | 3.821 | 21 | 27 | 29 |
| C15 | -0.470 | -0.279 | 2.448 | -22 | -22 | -56 |
| H16 | -2.656 | -3.178 | -2.696 | 1 | 15 | -4 |
| H17 | -2.625 | -2.348 | -4.252 | 1 | 1 | -27 |
| H18 | -3.488 | -1.633 | -2.890 | 22 | -13 | -6 |
| H19 | 1.946 | -1.083 | -3.513 | -9 | -5 | -28 |
| H20 | 2.839 | -0.419 | -2.318 | -19 | -8 | -3 |
| H21 | 1.862 | 0.409 | -0.271 | -8 | -6 | 4 |
| H22 | 0.972 | -1.105 | -0.127 | -19 | -9 | 8 |
| H23 | -0.310 | 1.774 | -0.344 | 134 | -2403 | 1012 |
| H24 | -1.174 | 0.157 | -0.110 | -34 | 71 | -46 |
| H25 | 0.861 | 2.698 | 1.555 | -8 | -9 | -2 |
| H26 | 1.225 | 2.820 | 3.992 | -2 | 7 | 7 |
| H27 | 0.501 | 0.956 | 5.451 | -1 | 0 | 10 |
| H28 | -0.590 | -1.030 | 4.452 | -4 | -3 | 1 |
| H29 | -0.951 | -1.148 | 2.014 | 4 | 10 | 11 |

CO[C@@](O)(CB(O)O)[C@H]1CO1:

| atom | x (Å) | y (Å) | z (Å) | Fx (meV/Å) | Fy (meV/Å) | Fz (meV/Å) |
| --- | --- | --- | --- | --- | --- | --- |
| C1 | -1.968 | -1.622 | -0.993 | 17 | -6 | -8 |
| O2 | -1.317 | -1.283 | 0.223 | -5 | -30 | -75 |
| C3 | -0.388 | -0.223 | 0.134 | -407 | 38 | 254 |
| O4 | -0.999 | 0.950 | -0.346 | 72 | -36 | -59 |
| C5 | 0.160 | -0.045 | 1.539 | -2758 | -28 | 2151 |
| B6 | 1.024 | 1.246 | 1.870 | -215 | 80 | 262 |
| O7 | 1.085 | 1.582 | 3.194 | 28 | 3 | -35 |
| O8 | 1.693 | 2.016 | 0.981 | -20 | -59 | 1 |
| C9 | 0.683 | -0.608 | -0.869 | 75 | 2 | 58 |
| C10 | 0.728 | -0.054 | -2.219 | -20 | 38 | 12 |
| O11 | 1.651 | 0.388 | -1.213 | 9 | -15 | -26 |
| H12 | -1.292 | -2.129 | -1.684 | -6 | -8 | -3 |
| H13 | -2.381 | -0.737 | -1.477 | -7 | 5 | -1 |
| H14 | -2.774 | -2.299 | -0.726 | 11 | 9 | 1 |
| H15 | -1.517 | 1.323 | 0.370 | -12 | -18 | 63 |
| H16 | -0.955 | -0.072 | 2.421 | 3444 | 75 | -2747 |
| H17 | 0.741 | -0.933 | 1.802 | -240 | -38 | 179 |
| H18 | 1.654 | 2.343 | 3.326 | 23 | 9 | 2 |
| H19 | 1.635 | 1.688 | 0.074 | 6 | 2 | -39 |
| H20 | 1.107 | -1.590 | -0.689 | 1 | -1 | 2 |
| H21 | 1.183 | -0.631 | -3.012 | 3 | -11 | 3 |
| H22 | -0.010 | 0.683 | -2.501 | 3 | -5 | 5 |